Bond lengths and angles of C1CNCC[C@@H]2OCS[C@H]2C1, calculated (gas phase, atoms numbered as in the SMILES, hydrogens last):

bond,length (Å)
C1-C2,1.521
C2-N3,1.460
N3-C4,1.465
C4-C5,1.526
C5-C6,1.517
C6-O7,1.422
O7-C8,1.397
C8-S9,1.817
S9-C10,1.826
C10-C11,1.531
C11-C1,1.528
C10-C6,1.550

angle,value (degrees)
C2-C1-C11,116.6
C1-C2-N3,113.1
C2-N3-C4,115.3
N3-C4-C5,112.8
C4-C5-C6,116.3
C5-C6-O7,106.3
C5-C6-C10,114.2
O7-C6-C10,109.4
C6-O7-C8,108.2
O7-C8-S9,105.9
C8-S9-C10,89.9
S9-C10-C11,111.4
S9-C10-C6,105.6
C11-C10-C6,113.2